Calculated bond dissociation enthalpies (isolated molecules, 298.15 K, some bonds left out, from a machine-learned potential, ±0.02 eV):

CCc1ccc(N)o1

bond,radicals formed,bond dissociation enthalpy (eV)
C-C,[CH3] + [CH2]c1ccc(N)o1,3.137
C-C,[CH2]C + Nc1cc[c]o1,4.858
C-N,CCc1cc[c]o1 + [NH2],4.788
C-H,[CH2]Cc1ccc(N)o1 + [H],4.426
C-H,C[CH]c1ccc(N)o1 + [H],3.596
C-H,CCc1[c]cc(N)o1 + [H],5.177
C-H,CCc1c[c]c(N)o1 + [H],5.218
N-H,CCc1ccc([NH])o1 + [H],3.341

CC(=O)Nc1nnns1

bond,radicals formed,bond dissociation enthalpy (eV)
C-C,[CH3] + O=[C]Nc1nnns1,4.034
C-N,C[C]=O + [NH]c1nnns1,3.927
C-N,CC([NH])=O + [c]1nnns1,5.111
C-H,[CH2]C(=O)Nc1nnns1 + [H],4.253
N-H,CC(=O)[N]c1nnns1 + [H],4.553

CC(C)(C)c1conn1

bond,radicals formed,bond dissociation enthalpy (eV)
C-C,[CH3] + C[C](C)c1conn1,3.390
C-C,C[C](C)C + [c]1conn1,4.833
C-H,[CH2]C(C)(C)c1conn1 + [H],4.463

CCc1ccc(F)nc1

bond,radicals formed,bond dissociation enthalpy (eV)
C-C,[CH3] + [CH2]c1ccc(F)nc1,3.395
C-C,[CH2]C + Fc1cc[c]cn1,4.521
C-F,CCc1cc[c]nc1 + [F],5.479
C-H,[CH2]Cc1ccc(F)nc1 + [H],4.408
C-H,C[CH]c1ccc(F)nc1 + [H],3.815
C-H,CCc1[c]cc(F)nc1 + [H],4.881
C-H,CCc1c[c]c(F)nc1 + [H],4.973
C-H,CCc1[c]nc(F)cc1 + [H],4.703